# Conformers (computed, isolated molecules, atoms numbered as in the SMILES, hydrogens last, ±0.1 kcal/mol)

## O=[N+]([O-])c1ccc(C[C@H](O)[N+](=O)[O-])cc1

conformer,shape,relative energy (kcal/mol)
1,O1-N2-C4-C5 0°; C6-C7-C8-C9 -85°; C7-C8-C9-O10 60°; C8-C9-O10-H21 -80°; C8-C9-N11-O12 -72°,0.00
2,O1-N2-C4-C5 179°; C6-C7-C8-C9 83°; C7-C8-C9-O10 -180°; C8-C9-O10-H21 -66°; C8-C9-N11-O12 -98°,1.21
3,O1-N2-C4-C5 0°; C6-C7-C8-C9 -93°; C7-C8-C9-O10 -66°; C8-C9-O10-H21 -85°; C8-C9-N11-O12 -79°; hydrogen bond O10-H···O13 2.07 Å,1.25
4,O1-N2-C4-C5 -1°; C6-C7-C8-C9 77°; C7-C8-C9-O10 -68°; C8-C9-O10-H21 -85°; C8-C9-N11-O12 -79°; hydrogen bond O10-H···O13 2.07 Å,1.31
5,O1-N2-C4-C5 179°; C6-C7-C8-C9 -94°; C7-C8-C9-O10 180°; C8-C9-O10-H21 168°; C8-C9-N11-O12 53°,3.12

## O=[N+]([O-])c1ccc(C[C@H](O)c2ccncc2)cc1

conformer,shape,relative energy (kcal/mol)
1,O1-N2-C4-C5 1°; C6-C7-C8-C9 -80°; C7-C8-C9-O10 66°; C8-C9-O10-H24 -178°; C8-C9-C11-C12 -88°,0.00
2,O1-N2-C4-C5 -180°; C6-C7-C8-C9 -93°; C7-C8-C9-O10 -176°; C8-C9-O10-H24 -177°; C8-C9-C11-C12 -99°,0.03
3,O1-N2-C4-C5 -180°; C6-C7-C8-C9 -97°; C7-C8-C9-O10 -178°; C8-C9-O10-H24 -179°; C8-C9-C11-C12 -99°,0.05
4,O1-N2-C4-C5 -180°; C6-C7-C8-C9 94°; C7-C8-C9-O10 -61°; C8-C9-O10-H24 58°; C8-C9-C11-C12 100°,0.65
5,O1-N2-C4-C5 0°; C6-C7-C8-C9 -91°; C7-C8-C9-O10 61°; C8-C9-O10-H24 -52°; C8-C9-C11-C12 112°,0.72